Calculated isomers (isolated molecules, 298.15 K, machine-learned potential, ±0.9 kJ/mol)

C8H18OSi:

| isomer | relative enthalpy (kJ/mol) |
| --- | --- |
| OCC[C@@H]1CC[C@H]([SiH3])CC1 | 7.6 |
| OCC[C@@H]1CC[C@@H]([SiH3])CC1 | 0.0 |

C10H15NO2:

| isomer | relative enthalpy (kJ/mol) |
| --- | --- |
| C=C[C@H](CCO)OC/C=C\CC#N | 1.6 |
| C=C[C@H](CCO)OC/C=C/CC#N | 0.0 |